Calculated positions (Å), relaxed molecules. Atoms in the order of the SMILES, hydrogens last

atom x y z
C1 0.281 -2.872 0.731
S2 -1.295 -2.174 0.207
C3 -0.661 -1.033 -1.044
O4 0.135 0.003 -0.541
C5 -0.602 0.988 0.167
C6 0.374 2.045 0.638
N7 1.104 2.733 -0.418
H8 0.737 -3.441 -0.077
H9 0.952 -2.079 1.052
H10 0.081 -3.535 1.567
H11 -1.541 -0.644 -1.564
H12 -0.041 -1.589 -1.743
H13 -1.119 0.530 1.015
H14 -1.353 1.427 -0.502
H15 -0.169 2.782 1.229
H16 1.100 1.573 1.301
H17 1.558 2.048 -1.007
H18 0.459 3.239 -1.013

Bonds of each atom but hydrogen, with their lengths:
C1: S2 1.802, H8 1.088, H9 1.087, H10 1.086
S2: C1 1.802, C3 1.808
C3: S2 1.808, O4 1.400, H11 1.094, H12 1.087
O4: C3 1.400, C5 1.419
C5: O4 1.419, C6 1.514, H13 1.094, H14 1.097
C6: C5 1.514, N7 1.456, H15 1.090, H16 1.091
N7: C6 1.456, H17 1.011, H18 1.013

SMILES: CSCOCCN


atom x y z
F1 0.472 -2.059 -1.768
C2 1.109 -0.968 -1.260
F3 1.994 -0.549 -2.193
C4 0.081 0.119 -1.001
C5 -1.080 -0.353 -0.177
C6 -1.230 0.092 1.067
C7 -0.178 0.960 1.681
O8 1.032 0.873 0.950
O9 0.701 1.250 -0.418
H10 1.652 -1.258 -0.365
H11 -0.263 0.483 -1.973
H12 -1.789 -1.024 -0.639
H13 -2.095 -0.169 1.662
H14 0.096 0.599 2.673
H15 -0.500 2.001 1.761

Bonds of each atom but hydrogen, with their lengths:
F1: C2 1.362
C2: F1 1.362, F3 1.353, C4 1.518, H10 1.086
F3: C2 1.353
C4: C2 1.518, C5 1.500, O9 1.415, H11 1.093
C5: C4 1.500, C6 1.330, H12 1.080
C6: C5 1.330, C7 1.496, H13 1.082
C7: C6 1.496, O8 1.416, H14 1.091, H15 1.093
O8: C7 1.416, O9 1.457
O9: C4 1.415, O8 1.457

Double bond: C5=C6

SMILES: FC(F)[C@H]1C=CCOO1


atom x y z
O1 2.466 -3.149 0.460
C2 2.008 -2.677 -0.545
O3 2.666 -2.701 -1.725
C4 0.660 -2.019 -0.691
C5 -0.004 -1.775 0.626
C6 -0.675 -0.670 0.965
C7 -0.898 0.525 0.135
C8 -2.166 1.306 0.329
C9 -0.863 1.886 0.821
Si10 -0.103 3.315 -0.071
H11 3.501 -3.152 -1.558
H12 0.793 -1.110 -1.274
H13 0.063 -2.692 -1.314
H14 0.083 -2.573 1.351
H15 -1.110 -0.626 1.959
H16 -0.519 0.493 -0.878
H17 -2.622 1.745 -0.547
H18 -2.862 0.939 1.069
H19 -0.714 1.832 1.892
H20 -0.427 3.167 -1.506
H21 -0.644 4.602 0.412
H22 1.365 3.332 0.091

Bonds of each atom but hydrogen, with their lengths:
O1: C2 1.201
C2: O1 1.201, O3 1.351, C4 1.507
O3: C2 1.351, H11 0.964
C4: C2 1.507, C5 1.495, H12 1.088, H13 1.094
C5: C4 1.495, C6 1.336, H14 1.082
C6: C5 1.336, C7 1.472, H15 1.086
C7: C6 1.472, C8 1.502, C9 1.525, H16 1.082
C8: C7 1.502, C9 1.509, H17 1.081, H18 1.080
C9: C7 1.525, C8 1.509, Si10 1.848, H19 1.083
Si10: C9 1.848, H20 1.479, H21 1.477, H22 1.477

Double bonds: O1=C2, C5=C6

C5=C6 Z: C4 and C7 on the same side

SMILES: O=C(O)C/C=C\[C@H]1C[C@@H]1[SiH3]


atom x y z
C1 -3.198 -1.458 0.945
C2 -3.460 -0.157 0.830
C3 -2.439 0.915 0.965
Br4 -2.733 2.148 -0.666
N5 -1.124 0.471 1.047
C6 -0.117 1.358 1.420
C7 1.145 1.329 0.972
C8 1.650 0.430 -0.079
C9 2.850 -0.263 0.105
C10 3.348 -1.114 -0.873
C11 2.632 -1.262 -2.046
F12 3.107 -2.086 -2.996
C13 1.450 -0.583 -2.279
C14 0.967 0.267 -1.291
H15 -3.988 -2.186 0.834
H16 -2.206 -1.825 1.164
H17 -4.464 0.189 0.628
H18 -2.661 1.615 1.764
H19 -0.861 -0.191 0.331
H20 -0.416 2.070 2.178
H21 1.853 1.997 1.445
H22 3.396 -0.138 1.030
H23 4.272 -1.657 -0.736
H24 0.934 -0.709 -3.219
H25 0.063 0.835 -1.474

Bonds of each atom but hydrogen, with their lengths:
C1: C2 1.332, H15 1.080, H16 1.080
C2: C1 1.332, C3 1.487, H17 1.081
C3: C2 1.487, Br4 2.066, N5 1.390, H18 1.085
Br4: C3 2.066
N5: C3 1.390, C6 1.393, H19 1.010
C6: N5 1.393, C7 1.339, H20 1.082
C7: C6 1.339, C8 1.472, H21 1.082
C8: C7 1.472, C9 1.398, C14 1.401
C9: C8 1.398, C10 1.389, H22 1.081
C10: C9 1.389, C11 1.382, H23 1.080
C11: C10 1.382, F12 1.344, C13 1.383
F12: C11 1.344
C13: C11 1.383, C14 1.390, H24 1.080
C14: C8 1.401, C13 1.390, H25 1.083

Double bonds: C1=C2, C6=C7
Aromatic bonds: C8:C9, C8:C14, C9:C10, C10:C11, C11:C13, C13:C14

C3 [C@H]: H18, Br4, N5 anticlockwise seen from C2
C6=C7 Z: N5 and C8 on the same side

SMILES: C=C[C@H](Br)N/C=C\c1ccc(F)cc1


atom x y z
C1 -2.038 1.396 -1.374
C2 -2.570 0.177 -1.290
O3 -2.098 -0.891 -0.595
C4 -0.895 -0.694 0.158
C5 0.299 -0.596 -0.740
C6 1.412 0.074 -0.432
S7 1.591 0.977 1.062
C8 3.184 1.760 0.762
B9 -0.779 -1.925 1.180
O10 -1.745 -2.869 1.210
O11 0.264 -2.051 2.036
H12 -2.558 2.135 -1.961
H13 -1.115 1.680 -0.895
H14 -3.489 -0.084 -1.794
H15 -0.989 0.233 0.741
H16 0.257 -1.157 -1.666
H17 2.274 0.069 -1.086
H18 3.130 2.409 -0.108
H19 3.409 2.357 1.642
H20 3.960 1.011 0.629
H21 -2.426 -2.661 0.563
H22 0.919 -1.352 1.957

Bonds of each atom but hydrogen, with their lengths:
C1: C2 1.333, H12 1.078, H13 1.078
C2: C1 1.333, O3 1.359, H14 1.080
O3: C2 1.359, C4 1.433
C4: O3 1.433, C5 1.497, B9 1.604, H15 1.099
C5: C4 1.497, C6 1.335, H16 1.083
C6: C5 1.335, S7 1.755, H17 1.082
S7: C6 1.755, C8 1.800
C8: S7 1.800, H18 1.087, H19 1.087, H20 1.087
B9: C4 1.604, O10 1.351, O11 1.355
O10: B9 1.351, H21 0.962
O11: B9 1.355, H22 0.961

Double bonds: C1=C2, C5=C6

C4 [C@H]: H15, C5, B9 anticlockwise seen from O3
C5=C6 Z: C4 and S7 on the same side

SMILES: C=CO[C@H](/C=C\SC)B(O)O


atom x y z
O1 -2.201 3.245 -0.335
C2 -1.240 2.531 -0.515
C3 -0.991 1.289 0.226
C4 0.100 0.561 -0.029
C5 0.450 -0.701 0.684
C6 0.897 -1.787 -0.261
O7 1.144 -1.644 -1.428
O8 1.017 -2.966 0.378
H9 -0.477 2.786 -1.272
H10 -1.724 1.000 0.968
H11 0.791 0.892 -0.796
H12 -0.376 -1.071 1.288
H13 1.284 -0.530 1.372
H14 1.323 -3.604 -0.279

Bonds of each atom but hydrogen, with their lengths:
O1: C2 1.211
C2: O1 1.211, C3 1.468, H9 1.105
C3: C2 1.468, C4 1.336, H10 1.082
C4: C3 1.336, C5 1.491, H11 1.084
C5: C4 1.491, C6 1.507, H12 1.088, H13 1.095
C6: C5 1.507, O7 1.201, O8 1.346
O7: C6 1.201
O8: C6 1.346, H14 0.966

Double bonds: O1=C2, C3=C4, C6=O7

C3=C4 E: C2 and C5 on opposite sides

SMILES: O=C/C=C/CC(=O)O